Conformers of CC(=O)/N=C/C=C\c1ccc(Cl)cc1 (calculated, gas phase, atoms numbered as in the SMILES, hydrogens last, ±0.1 kcal/mol)

conformer: shape, energy above the lowest (kcal/mol)
1: C1-C2-N4-C5 142°; N4-C5-C6-C7 -172°; C6-C7-C8-C9 -144°, 0.00
2: C1-C2-N4-C5 141°; N4-C5-C6-C7 174°; C6-C7-C8-C9 -41°, 0.55